Dissociation curves of C=CC/C=C/S and CNC, S···N (calculated, isolated molecules, molecules kept rigid in the shapes that they have in contact, zero with the same shapes far apart, machine-learned potential, ±0.004 eV):

distance (Å): interaction energy (eV)
3.09: -0.139
3.29: -0.238
3.49: -0.262
3.69: -0.248
3.89: -0.220
4.19: -0.173
4.49: -0.132
4.99: -0.082
5.49: -0.052
6.49: -0.023
7.49: -0.012
9.49: -0.004